Conformers (calculated, isolated molecules, atoms numbered as in the SMILES, hydrogens last, machine-learned potential, ±0.004 eV)

CO[C@H](CO)CCl

conformer: shape, ΔE (eV)
1: C1-O2-C3-C4 -153°; O2-C3-C4-O5 59°; C3-C4-O5-H14 -52°; O2-C3-C6-Cl7 -174°, 0.000
2: C1-O2-C3-C4 -91°; O2-C3-C4-O5 -57°; C3-C4-O5-H14 50°; O2-C3-C6-Cl7 -69°, 0.035
3: C1-O2-C3-C4 -176°; O2-C3-C4-O5 174°; C3-C4-O5-H14 172°; O2-C3-C6-Cl7 54°, 0.072
4: C1-O2-C3-C4 -94°; O2-C3-C4-O5 175°; C3-C4-O5-H14 -178°; O2-C3-C6-Cl7 -70°, 0.102
5: C1-O2-C3-C4 -91°; O2-C3-C4-O5 176°; C3-C4-O5-H14 -72°; O2-C3-C6-Cl7 -71°, 0.109

CC[C@@H]1CC[C@@H]([SiH3])CC1

1: C1-C2-C3-C4 -63°; C2 on C3 equatorial; Si7 on C6 equatorial, 0.000
2: C1-C2-C3-C4 63°; C2 on C3 equatorial; Si7 on C6 equatorial, 0.036
3: C1-C2-C3-C4 -178°, 0.264
4: C1-C2-C3-C4 -60°, 0.308
5: C1-C2-C3-C4 57°, 0.312

NC[C@]12CCC[C@]13C[C@H](CCc1ncc[nH]1)C[C@H]3N[C@H](NO)C2

1: H24-N1-C2-C3 173°; N1-C2-C3-C4 -80°; C8-C9-C10-C11 61°; C9-C10-C11-C12 64°; C10-C11-C12-N13 35°; C2 on C3 axial; C4 on C3 equatorial; C6 on C7 axial; C8 on C7 equatorial; C17 on C18 equatorial; N21 on C20 axial; hydrogen bond O22-H···N1 1.99 Å, 0.000
2: H24-N1-C2-C3 -92°; N1-C2-C3-C4 172°; C8-C9-C10-C11 62°; C9-C10-C11-C12 -75°; C10-C11-C12-N13 -51°; C2 on C3 axial; C4 on C3 equatorial; C6 on C7 axial; C8 on C7 equatorial; C17 on C18 equatorial; N21 on C20 axial; hydrogen bond N21-H···N1 2.02 Å, 0.002
3: H24-N1-C2-C3 47°; N1-C2-C3-C4 -74°; C8-C9-C10-C11 -81°; C9-C10-C11-C12 73°; C10-C11-C12-N13 -132°; C2 on C3 axial; C4 on C3 equatorial; C6 on C7 axial; C8 on C7 equatorial; C17 on C18 equatorial; N21 on C20 axial; hydrogen bond O22-H···N13 2.00 Å, 0.011
4: H24-N1-C2-C3 -89°; N1-C2-C3-C4 -70°; C8-C9-C10-C11 62°; C9-C10-C11-C12 -177°; C10-C11-C12-N13 83°; C2 on C3 axial; C4 on C3 equatorial; C6 on C7 axial; C8 on C7 equatorial; C17 on C18 equatorial; N21 on C20 axial, 0.144
5: H24-N1-C2-C3 54°; N1-C2-C3-C4 -75°; C8-C9-C10-C11 163°; C9-C10-C11-C12 62°; C10-C11-C12-N13 -104°; C2 on C3 axial; C4 on C3 equatorial; C6 on C7 axial; C8 on C7 equatorial; C17 on C18 equatorial; N21 on C20 axial, 0.146